Calculated proton affinities of CC(C)CN(C)c1nnc(OCO)s1 (isolated molecules, 298.15 K, ±2 kJ/mol):

{"ion_formed": "CC(C)CN(C)c1[nH+]nc(OCO)s1", "atom": "N", "proton_affinity_kj_per_mol": 963}
{"ion_formed": "CC(C)CN(C)c1n[nH+]c(OCO)s1", "atom": "N", "proton_affinity_kj_per_mol": 951}
{"ion_formed": "CC(C)C[NH+](C)c1nnc(OCO)s1", "atom": "N", "proton_affinity_kj_per_mol": 899}